**Geometry and vibrations, calculated (isolated molecules, Å, at the energy minimum)**

CC(C)[C@H]1CCN[C@H]1Oc1ccccc1NC(=O)Nc1c[nH]nn1, C16H22N6O2:

Vibrational wavenumbers, cm⁻¹: 3, 24, 28, 39, 70, 71, 74, 91, 100, 122, 134, 164, 182, 210, 225, 236, 249, 262, 305, 316, 331, 337, 376, 377, 390, 421, 441, 481, 493, 526, 552, 574, 576, 587, 598, 651, 679, 713, 724, 735, 752, 766, 770, 788, 808, 828, 851, 866, 879, 895, 902, 915, 930, 950, 956, 966, 978, 986, 996, 1000, 1018, 1036, 1060, 1062, 1068, 1080, 1107, 1116, 1130, 1138, 1173, 1175, 1178, 1208, 1220, 1224, 1228, 1245, 1273, 1284, 1294, 1302, 1308, 1310, 1319, 1352, 1359, 1361, 1368, 1375, 1394, 1404, 1416, 1421, 1448, 1480, 1492, 1494, 1496, 1502, 1511, 1519, 1524, 1536, 1575, 1602, 1643, 1652, 1663, 1761, 2990, 3025, 3025, 3028, 3054, 3059, 3062, 3080, 3097, 3104, 3116, 3122, 3130, 3187, 3198, 3210, 3247, 3328, 3405, 3578, 3642, 3674
Zero-point energy: 10.446 eV
Entropy at 298.15 K (vibrations below 60 cm^-1 counted as 60): 655.1 J/(mol K)
Rotational constants (GHz): 0.351, 0.134, 0.101

46
CC(C)[C@H]1CCN[C@H]1Oc1ccccc1NC(=O)Nc1c[nH]nn1
C 1.46 2.78 3.07
H 2.92 -1.76 1.10
C -0.48 1.76 -0.47
N -2.54 -5.05 -4.06
C -0.97 3.86 -1.57
C -2.51 -3.72 -3.82
O -0.09 1.08 0.66
H 0.20 -1.19 2.35
C 1.62 0.43 2.21
N -1.12 -2.53 -2.10
H -1.90 1.22 -3.50
C 1.26 0.87 4.66
N -1.13 -4.85 -2.49
N -0.92 -0.34 -1.51
H 1.88 1.54 0.32
H -3.08 -5.56 -4.74
N -1.71 -5.73 -3.26
H 0.97 3.45 3.78
C -1.60 -3.62 -2.80
C -1.49 1.77 -2.66
H 2.33 0.82 4.84
H 1.38 -2.53 0.70
H -3.10 -2.99 -4.34
H -0.11 1.33 3.07
H -0.20 -0.67 -0.87
C 0.97 1.35 3.24
C -1.48 3.16 -2.65
H 2.71 0.53 2.31
H -0.46 -2.74 -1.37
C -0.99 1.05 -1.58
H 2.54 2.84 3.25
H 1.26 3.16 2.07
H -0.10 3.67 0.40
H 2.27 -0.42 -0.67
C 1.30 0.73 0.75
H -1.88 3.69 -3.50
H 1.73 -1.54 3.18
H 0.83 1.55 5.39
C 1.28 -1.05 2.31
C -1.52 -1.23 -2.35
H 0.84 -0.12 4.85
N 1.55 -0.52 0.04
C -0.47 3.15 -0.47
O -2.32 -0.96 -3.23
H -0.96 4.94 -1.56
C 1.84 -1.59 1.01

CC(C)[C@H]1CCN[C@@H]1Oc1ccccc1NC(=O)Nc1c[nH]nn1, C16H22N6O2:

Vibrational wavenumbers, cm⁻¹: 11, 24, 26, 39, 45, 71, 78, 85, 92, 107, 161, 176, 192, 222, 229, 239, 256, 265, 298, 310, 326, 337, 341, 371, 382, 418, 449, 458, 464, 549, 552, 571, 572, 579, 599, 623, 660, 679, 724, 745, 752, 760, 765, 787, 790, 816, 834, 874, 881, 893, 904, 927, 934, 952, 971, 976, 981, 986, 992, 998, 1027, 1036, 1063, 1064, 1069, 1080, 1108, 1135, 1139, 1167, 1176, 1180, 1187, 1204, 1210, 1220, 1232, 1238, 1275, 1277, 1290, 1308, 1310, 1313, 1327, 1352, 1353, 1358, 1373, 1383, 1393, 1407, 1412, 1426, 1466, 1478, 1491, 1493, 1494, 1500, 1512, 1517, 1522, 1530, 1574, 1587, 1641, 1650, 1653, 1762, 2989, 3005, 3027, 3028, 3032, 3052, 3064, 3099, 3104, 3104, 3114, 3118, 3121, 3190, 3202, 3212, 3254, 3328, 3568, 3616, 3646, 3674
Zero-point energy: 10.452 eV
Entropy at 298.15 K (vibrations below 60 cm^-1 counted as 60): 657.9 J/(mol K)
Rotational constants (GHz): 0.304, 0.124, 0.097

46
CC(C)[C@H]1CCN[C@@H]1Oc1ccccc1NC(=O)Nc1c[nH]nn1
C 0.44 -2.11 -1.62
C 1.89 -0.94 -3.11
H -2.81 3.22 -3.01
C 1.58 -2.35 -2.62
N 1.44 2.47 6.48
O -0.12 0.12 -0.97
H 0.88 -4.85 -1.92
H 1.40 3.00 7.33
H -1.05 -3.39 -2.45
N 0.55 -0.39 -3.24
H -0.54 -5.38 -1.02
C 1.24 1.69 4.51
C -2.14 3.73 -1.03
C -0.55 -3.26 -1.48
C -1.39 3.34 0.07
H -1.33 3.97 0.95
N 2.12 1.33 6.45
H -1.63 1.06 -3.05
C -0.21 -0.80 -2.09
H 1.22 -2.95 -3.46
H 0.45 0.72 0.92
C -0.81 1.30 -1.07
H 2.40 -0.93 -4.08
C -0.73 2.12 0.06
C 0.86 2.76 5.28
H 2.44 -2.84 -2.17
N 0.05 1.62 1.11
C 0.17 -4.56 -1.14
C -2.23 2.92 -2.15
H 0.51 0.60 -3.41
H 0.26 3.62 5.08
N 2.00 0.84 5.24
H -2.66 4.68 -1.02
O -0.30 3.20 2.75
H -1.12 -2.84 0.56
H 0.72 -4.46 -0.20
H 0.87 -1.91 -0.63
N 0.98 1.37 3.19
H 1.37 0.50 2.87
H -2.32 -3.77 -0.34
C -1.60 -2.96 -0.42
H 2.51 -0.41 -2.38
H -2.15 -2.04 -0.63
C 0.19 2.15 2.37
H -1.26 -0.90 -2.32
C -1.56 1.69 -2.17

CC(C)[C@H]1CCN[C@H]2CCCN[C@@H]21, C11H22N2:

Vibrational wavenumbers, cm⁻¹: 54, 86, 137, 160, 183, 231, 252, 261, 287, 312, 336, 363, 405, 413, 421, 437, 470, 524, 556, 570, 585, 786, 812, 818, 861, 866, 896, 903, 927, 930, 955, 977, 987, 1024, 1034, 1046, 1071, 1087, 1113, 1125, 1142, 1165, 1168, 1179, 1195, 1204, 1214, 1229, 1254, 1276, 1296, 1304, 1317, 1328, 1342, 1358, 1363, 1377, 1380, 1391, 1396, 1403, 1406, 1413, 1424, 1429, 1477, 1484, 1487, 1493, 1496, 1504, 1505, 1510, 1511, 1514, 1518, 2920, 2932, 2934, 2935, 2997, 3018, 3022, 3030, 3033, 3041, 3043, 3068, 3080, 3081, 3093, 3093, 3105, 3107, 3109, 3111, 3520, 3542
Zero-point energy: 8.897 eV
Entropy at 298.15 K (vibrations below 60 cm^-1 counted as 60): 454.7 J/(mol K)
Rotational constants (GHz): 1.167, 0.628, 0.456

35
CC(C)[C@H]1CCN[C@H]2CCCN[C@@H]21
H 0.34 -0.43 -1.67
H 2.77 0.14 -1.19
H 0.96 -0.70 2.93
H -1.94 -2.77 1.67
H 1.22 1.87 -1.94
H -2.22 1.45 0.40
H -1.53 -1.24 2.46
H -0.37 0.47 1.14
C -0.08 -0.30 0.40
H 0.03 -2.97 3.21
H -2.00 -0.03 -1.60
H 0.43 -3.38 1.54
H -1.91 -1.11 0.05
C 2.41 0.89 -0.46
H 3.11 -0.01 1.23
C 1.29 -0.81 0.83
C 0.01 0.36 -0.98
H 3.15 1.68 -0.39
H -3.00 2.15 -1.01
H 1.59 -1.57 0.08
H 2.18 -1.88 2.47
C -1.18 -1.99 1.73
C 1.08 1.45 -0.95
C -2.04 1.86 -0.59
H -2.21 1.61 -3.35
H -0.70 2.38 -2.91
H 0.78 2.25 -0.28
C 0.14 -2.56 2.21
C 1.21 -1.47 2.19
N 2.22 0.30 0.86
H -1.44 2.76 -0.48
H -0.69 0.75 -3.58
C -1.23 1.43 -2.92
C -1.35 0.85 -1.51
N -1.02 -1.42 0.40

CC(C)[C@H]1CCN[C@@H]2CCCN[C@H]21, C11H22N2:

Vibrational wavenumbers, cm⁻¹: 64, 107, 145, 154, 192, 212, 228, 255, 278, 314, 339, 373, 394, 410, 438, 446, 459, 486, 561, 588, 643, 787, 803, 818, 858, 883, 884, 903, 930, 937, 944, 975, 988, 997, 1020, 1067, 1073, 1096, 1122, 1132, 1143, 1157, 1173, 1175, 1190, 1203, 1209, 1240, 1257, 1268, 1285, 1304, 1308, 1333, 1350, 1358, 1367, 1376, 1380, 1383, 1393, 1406, 1408, 1420, 1422, 1425, 1467, 1485, 1493, 1497, 1498, 1499, 1506, 1508, 1515, 1521, 1525, 2920, 2931, 2944, 2984, 3002, 3023, 3024, 3025, 3031, 3040, 3046, 3056, 3068, 3080, 3091, 3094, 3099, 3107, 3109, 3124, 3532, 3545
Zero-point energy: 8.904 eV
Entropy at 298.15 K (vibrations below 60 cm^-1 counted as 60): 453.0 J/(mol K)
Rotational constants (GHz): 1.137, 0.651, 0.459

35
CC(C)[C@H]1CCN[C@@H]2CCCN[C@H]21
C 2.10 -1.66 -0.13
H 2.61 1.83 -2.03
C -1.76 -2.43 1.72
H -1.09 -2.57 2.56
H -1.58 2.71 -1.89
C 0.55 2.46 -2.12
H -1.53 -0.10 3.03
H 0.42 -2.87 0.42
H -2.78 -2.53 2.09
H 0.35 1.32 0.75
C -2.05 0.01 2.08
H -1.88 1.03 1.74
H 2.58 -2.08 0.75
H 3.30 -0.07 -0.62
C -1.56 -1.05 1.10
H -2.16 -1.00 0.18
C -0.73 2.38 -1.30
C 1.36 0.47 -0.92
H -1.59 -3.23 1.00
N 2.40 -0.22 -0.19
C 0.59 -1.91 -0.06
C -0.09 -0.79 0.73
H 1.99 2.47 -0.51
H -0.63 3.05 -0.43
H 0.15 -1.96 -1.06
H 0.45 -0.70 1.68
H 2.50 -2.20 -1.01
H 0.74 3.51 -2.38
H -1.85 0.97 -0.35
H -3.12 -0.10 2.28
H 0.39 1.92 -3.06
H 1.05 -0.09 -1.82
C 1.74 1.86 -1.38
N -0.97 1.00 -0.86
C 0.13 0.56 -0.01